Calculated bond lengths and angles (isolated molecules, atoms numbered as in the SMILES, hydrogens last):

C=CC/C=C\[C@@H]1C[C@@H]1CCO:

| bond | length (Å) |
| --- | --- |
| C1=C2 | 1.332 |
| C2-C3 | 1.506 |
| C3-C4 | 1.498 |
| C4=C5 | 1.337 |
| C5-C6 | 1.475 |
| C6-C7 | 1.512 |
| C7-C8 | 1.495 |
| C8-C9 | 1.507 |
| C9-C10 | 1.520 |
| C10-O11 | 1.422 |
| C8-C6 | 1.520 |

| angle | value (degrees) |
| --- | --- |
| C1-C2-C3 | 125.3 |
| C2-C3-C4 | 114.4 |
| C3-C4-C5 | 125.9 |
| C4-C5-C6 | 125.9 |
| C5-C6-C7 | 119.0 |
| C5-C6-C8 | 121.1 |
| C7-C6-C8 | 59.1 |
| C6-C7-C8 | 60.7 |
| C7-C8-C9 | 121.2 |
| C7-C8-C6 | 60.2 |
| C9-C8-C6 | 121.3 |
| C8-C9-C10 | 112.6 |
| C9-C10-O11 | 112.5 |

C=CC/C=C/[C@@H]1C[C@@H]1CCl:

| bond | length (Å) |
| --- | --- |
| C1=C2 | 1.332 |
| C2-C3 | 1.502 |
| C3-C4 | 1.501 |
| C4=C5 | 1.334 |
| C5-C6 | 1.480 |
| C6-C7 | 1.501 |
| C7-C8 | 1.506 |
| C8-C9 | 1.491 |
| C9-Cl10 | 1.796 |
| C8-C6 | 1.514 |

| angle | value (degrees) |
| --- | --- |
| C1-C2-C3 | 124.5 |
| C2-C3-C4 | 111.0 |
| C3-C4-C5 | 123.9 |
| C4-C5-C6 | 125.9 |
| C5-C6-C7 | 122.2 |
| C5-C6-C8 | 120.5 |
| C7-C6-C8 | 59.9 |
| C6-C7-C8 | 60.5 |
| C7-C8-C9 | 118.0 |
| C7-C8-C6 | 59.6 |
| C9-C8-C6 | 119.8 |
| C8-C9-Cl10 | 111.0 |

C=CC/C=C/[C@@H]1C[C@@H]1OC(C)=O:

| bond | length (Å) |
| --- | --- |
| C1=C2 | 1.333 |
| C2-C3 | 1.505 |
| C3-C4 | 1.495 |
| C4=C5 | 1.333 |
| C5-C6 | 1.480 |
| C6-C7 | 1.510 |
| C7-C8 | 1.488 |
| C8-O9 | 1.410 |
| O9-C10 | 1.354 |
| C10-C11 | 1.498 |
| C10=O12 | 1.202 |
| C8-C6 | 1.504 |

| angle | value (degrees) |
| --- | --- |
| C1-C2-C3 | 125.3 |
| C2-C3-C4 | 113.8 |
| C3-C4-C5 | 124.2 |
| C4-C5-C6 | 125.5 |
| C5-C6-C7 | 121.9 |
| C5-C6-C8 | 119.5 |
| C7-C6-C8 | 59.2 |
| C6-C7-C8 | 60.2 |
| C7-C8-O9 | 114.6 |
| C7-C8-C6 | 60.6 |
| O9-C8-C6 | 118.0 |
| C8-O9-C10 | 114.4 |
| O9-C10-C11 | 110.8 |
| O9-C10-O12 | 123.3 |